# Computed conformers (gas phase, atoms numbered as in the SMILES, hydrogens last, machine-learned potential, ±0.1 kcal/mol)

## C=C(C)/C=N/C(=O)COC(C)=O

conformer: shape | ΔE (kcal/mol)
1: C1-C2-C4-N5 180°; C4-N5-C6-O7 -47°; N5-C6-C8-O9 -174°; C6-C8-O9-C10 70°; C8-O9-C10-C11 -173° | 0.00
2: C1-C2-C4-N5 -178°; C4-N5-C6-O7 50°; N5-C6-C8-O9 171°; C6-C8-O9-C10 -69°; C8-O9-C10-C11 175° | 0.02
3: C1-C2-C4-N5 -178°; C4-N5-C6-O7 67°; N5-C6-C8-O9 24°; C6-C8-O9-C10 65°; C8-O9-C10-C11 -178° | 0.47
4: C1-C2-C4-N5 -180°; C4-N5-C6-O7 -43°; N5-C6-C8-O9 -2°; C6-C8-O9-C10 79°; C8-O9-C10-C11 -174° | 2.01
5: C1-C2-C4-N5 -179°; C4-N5-C6-O7 -2°; N5-C6-C8-O9 -180°; C6-C8-O9-C10 -180°; C8-O9-C10-C11 180° | 3.09

## C=C(C)/C=N\C(=O)COC(C)=O

1: C1-C2-C4-N5 178°; C4-N5-C6-O7 77°; N5-C6-C8-O9 -172°; C6-C8-O9-C10 -76°; C8-O9-C10-C11 173° | 0.00
2: C1-C2-C4-N5 179°; C4-N5-C6-O7 72°; N5-C6-C8-O9 0°; C6-C8-O9-C10 78°; C8-O9-C10-C11 -178° | 0.71
3: C1-C2-C4-N5 -180°; C4-N5-C6-O7 78°; N5-C6-C8-O9 177°; C6-C8-O9-C10 80°; C8-O9-C10-C11 -172° | 1.78

## Nc1cc(C=O)n[nH]1

1: H9-N1-C2-C3 115°; C3-C4-C5-O6 1° | 0.00
2: H9-N1-C2-C3 -6°; C3-C4-C5-O6 -176° | 4.14

## N#C[C@@H](C=O)CCF

1: C2-C3-C4-O5 136°; C2-C3-C6-C7 63°; C3-C6-C7-F8 59° | 0.00
2: C2-C3-C4-O5 126°; C2-C3-C6-C7 166°; C3-C6-C7-F8 -59° | 0.35
3: C2-C3-C4-O5 -167°; C2-C3-C6-C7 -53°; C3-C6-C7-F8 -55° | 0.67
4: C2-C3-C4-O5 137°; C2-C3-C6-C7 62°; C3-C6-C7-F8 177° | 1.91

## C(/C=C/c1cccs1)=C\c1ccco1

1: C9-C1-C2-C3 180°; C2-C3-C4-C5 -180°; C1-C9-C10-C11 -180° | 0.00
2: C9-C1-C2-C3 -180°; C2-C3-C4-C5 0°; C1-C9-C10-C11 -180° | 1.11
3: C9-C1-C2-C3 180°; C2-C3-C4-C5 -180°; C1-C9-C10-C11 0° | 1.26
4: C9-C1-C2-C3 25°; C2-C3-C4-C5 -176°; C1-C9-C10-C11 -178° | 3.40

## C(=C/c1cccs1)/C=C/c1ccco1

1: C1-C2-C3-C4 -180°; C2-C1-C8-C9 180°; C8-C9-C10-C11 -180° | 0.00
2: C1-C2-C3-C4 33°; C2-C1-C8-C9 -175°; C8-C9-C10-C11 179° | 0.67
3: C1-C2-C3-C4 -34°; C2-C1-C8-C9 174°; C8-C9-C10-C11 0° | 1.81